**Reaction enthalpies from bond strengths (computed, gas phase, 298.15 K, bond dissociation enthalpies in kJ/mol, from a machine-learned potential, ±2 kJ/mol)**

NCc1nc(Br)co1 + hydrogen chloride (Cl) → ClCc1nc(Br)co1 + ammonia (N); broken C-N in NCc1nc(Br)co1 306.6, Cl-H in hydrogen chloride (Cl) 431.1; formed C-Cl in ClCc1nc(Br)co1 286.3, N-H in ammonia (N) 448.6; ΔH 737.7 - 734.9 = 2.8 kJ/mol